One bond to hydrogen stretched or pressed, computed positions (Å) and forces (eV/Å, ±0.009). Atoms in the order of the SMILES, hydrogens last

molecule                                  bond     relaxed length (Å)  length (Å)  force on H, away from its neighbour (eV/Å)  energy above the relaxed shape (eV)
CC(C)(C)C[C@H](O)[C@@H](O)[C@@H]1CO1      O7–H25   0.963               1.059       -3.499                                      0.188
COC[C@H]1C[C@@H]1OC                       C4–H14   1.081               1.296       -4.114                                      0.544
CS(=O)(=O)[C@H]1C(=O)NC(=O)[C@H]1CC(=O)O  C12–H22  1.086               1.412       -4.637                                      1.016

## CC(C)(C)C[C@H](O)[C@@H](O)[C@@H]1CO1

atom x y z Fx Fy Fz
C1 -2.777 -1.157 -0.060 -0.016 0.016 -0.035
C2 -1.569 -0.600 0.693 0.019 -0.019 0.030
C3 -0.744 -1.770 1.227 -0.011 0.003 0.012
C4 -2.067 0.247 1.862 -0.008 0.007 0.008
C5 -0.750 0.226 -0.312 -0.038 0.026 0.005
C6 0.538 0.862 0.182 0.117 0.061 0.004
O7 0.211 1.968 1.006 2.787 1.816 0.541
C8 1.411 1.348 -0.968 -0.044 -0.033 -0.009
O9 2.480 2.062 -0.374 0.021 0.003 -0.010
C10 1.952 0.223 -1.820 0.048 0.002 0.015
C11 3.147 -0.514 -1.421 -0.033 0.001 -0.041
O12 3.216 0.506 -2.433 -0.007 -0.005 0.005
H13 -3.394 -0.348 -0.455 0.011 -0.014 0.005
H14 -2.464 -1.784 -0.896 -0.001 0.001 0.006
H15 -3.398 -1.761 0.602 0.000 -0.002 0.012
H16 -1.363 -2.404 1.864 0.006 0.005 -0.009
H17 -0.362 -2.387 0.410 0.009 0.001 -0.002
H18 0.102 -1.431 1.825 -0.012 -0.002 -0.008
H19 -2.641 1.103 1.504 -0.001 0.003 0.000
H20 -1.244 0.632 2.459 0.001 -0.001 -0.004
H21 -2.716 -0.353 2.503 0.009 0.003 -0.006
H22 -0.508 -0.439 -1.146 0.005 -0.002 -0.010
H23 -1.378 1.027 -0.713 0.008 -0.007 0.004
H24 1.133 0.137 0.750 0.010 -0.013 -0.001
H25 1.109 2.511 1.146 -2.909 -1.871 -0.543
H26 0.819 2.021 -1.600 0.004 -0.001 0.005
H27 3.160 2.157 -1.051 0.010 0.003 0.000
H28 1.246 -0.259 -2.485 0.000 0.005 0.000
H29 3.634 -0.255 -0.492 0.013 0.004 0.026
H30 3.299 -1.520 -1.789 0.000 0.005 0.001

## COC[C@H]1C[C@@H]1OC

atom x y z Fx Fy Fz
C1 2.288 -0.681 -1.889 0.038 -0.003 0.016
O2 1.030 -0.431 -1.310 -0.003 0.004 0.032
C3 0.957 -0.941 0.005 -0.136 -0.158 -0.174
C4 -0.414 -0.697 0.542 -2.738 -1.651 -1.746
C5 -0.613 -0.537 2.034 -0.057 -0.054 -0.066
C6 -0.746 0.640 1.133 -0.169 -0.085 -0.105
O7 -2.028 1.141 0.955 0.002 0.043 0.029
C8 -2.159 1.754 -0.314 -0.025 0.006 -0.006
H9 2.280 -0.249 -2.885 0.001 0.000 -0.007
H10 2.485 -1.756 -1.964 -0.002 0.007 0.004
H11 3.092 -0.221 -1.305 -0.010 -0.005 -0.016
H12 1.704 -0.446 0.641 -0.031 0.024 0.030
H13 1.189 -2.015 0.002 -0.001 0.043 0.007
H14 -1.383 -1.275 -0.096 3.082 1.848 2.003
H15 0.253 -0.591 2.677 0.007 -0.025 -0.003
H16 -1.530 -0.926 2.449 -0.003 0.006 0.017
H17 0.040 1.389 1.139 0.022 0.009 -0.030
H18 -1.500 2.622 -0.399 0.010 0.006 0.003
H19 -1.915 1.052 -1.114 0.000 -0.011 0.002
H20 -3.192 2.077 -0.408 0.015 -0.004 0.008

## CS(=O)(=O)[C@H]1C(=O)NC(=O)[C@H]1CC(=O)O

atom x y z Fx Fy Fz
C1 0.189 2.872 0.934 0.053 -0.046 0.025
S2 -0.471 1.453 0.128 -0.009 -0.020 -0.111
O3 -0.405 1.674 -1.287 0.023 0.064 0.073
O4 -1.719 1.096 0.740 -0.015 0.054 0.042
C5 0.683 0.128 0.524 0.039 -0.005 0.008
C6 0.675 -0.075 2.037 0.007 0.014 0.006
O7 1.158 0.653 2.867 -0.002 -0.003 -0.004
N8 -0.018 -1.235 2.287 -0.004 0.008 -0.005
C9 -0.433 -1.914 1.150 -0.015 -0.018 -0.005
O10 -1.130 -2.891 1.140 0.013 0.003 -0.005
C11 0.221 -1.229 -0.039 -0.256 0.156 -0.007
C12 -0.630 -1.292 -1.294 -3.086 2.101 0.279
C13 0.171 -0.876 -2.496 -0.341 0.193 -0.024
O14 1.367 -0.724 -2.507 0.009 -0.021 0.060
O15 -0.601 -0.728 -3.580 0.045 -0.011 -0.017
H16 1.171 3.083 0.520 -0.020 0.003 0.000
H17 0.238 2.696 2.004 0.001 0.005 -0.003
H18 -0.506 3.672 0.694 -0.024 0.031 -0.011
H19 1.662 0.437 0.164 -0.007 -0.001 0.006
H20 -0.258 -1.531 3.219 -0.004 -0.007 0.012
H21 1.134 -1.797 -0.237 0.000 -0.010 -0.048
H22 -1.803 -0.510 -1.210 3.822 -2.611 -0.286
H23 -0.948 -2.326 -1.436 -0.236 0.133 0.028
H24 -0.017 -0.459 -4.300 0.010 -0.012 -0.011